Calculated reaction enthalpies from bond strengths (isolated molecules, 298.15 K, bond dissociation enthalpies in kcal/mol, ±0.5 kcal/mol):

CCc1nc(S(C)(=O)=O)cs1 + ClCl (chlorine) -> CCc1nc(S(C)(=O)=O)c(Cl)s1 + Cl (hydrogen chloride); broken C-H in CCc1nc(S(C)(=O)=O)cs1 120.8, Cl-Cl in ClCl (chlorine) 57.8; formed C-Cl in CCc1nc(S(C)(=O)=O)c(Cl)s1 96.0, H-Cl in Cl (hydrogen chloride) 103.0; ΔH 178.6 - 199.0 = -20.4 kcal/mol

CCc1nc(SC)cs1 + Cl (hydrogen chloride) -> CCl (chloromethane) + CCc1nc(S)cs1; broken C-S in CCc1nc(SC)cs1 66.8, Cl-H in Cl (hydrogen chloride) 103.0; formed C-Cl in CCl (chloromethane) 83.6, S-H in CCc1nc(S)cs1 79.6; ΔH 169.8 - 163.2 = 6.6 kcal/mol

CCc1nc([N+](=O)[O-])cs1 + S (hydrogen sulfide) -> O=[N+]([O-])c1csc(S)n1 + CC (ethane); broken C-C in CCc1nc([N+](=O)[O-])cs1 105.8, S-H in S (hydrogen sulfide) 90.9; formed C-S in O=[N+]([O-])c1csc(S)n1 88.0, C-H in CC (ethane) 101.0; ΔH 196.7 - 189.0 = 7.7 kcal/mol

CCc1nccs1 + S (hydrogen sulfide) -> CCS + c1cscn1; broken C-C in CCc1nccs1 103.5, S-H in S (hydrogen sulfide) 90.9; formed C-S in CCS 74.3, C-H in c1cscn1 111.7; ΔH 194.4 - 186.0 = 8.4 kcal/mol

CN(C)c1csc(Cc2ccccc2)n1 + CCl (chloromethane) -> C (methane) + CN(C)c1csc(Cc2ccc(Cl)cc2)n1; broken H-C in CN(C)c1csc(Cc2ccccc2)n1 112.9, C-Cl in CCl (chloromethane) 83.6; formed H-C in C (methane) 104.7, C-Cl in CN(C)c1csc(Cc2ccc(Cl)cc2)n1 97.1; ΔH 196.5 - 201.8 = -5.3 kcal/mol